Reaction thermochemistry, computed (gas phase, 298.15 K, from a machine-learned potential, ±0.03 eV)

| reaction | type | ΔH (eV) | Gibbs energy of reaction (eV) |
| --- | --- | --- | --- |
| COCC(=O)CNC(C)=O + C#N (hydrogen cyanide) -> COCC(O)(C#N)CNC(C)=O | addition of hydrogen cyanide to the carbonyl group | -0.655 | -0.111 |
| COCC(=O)CNC(C)=O + ClCl (chlorine) -> COC(Cl)C(=O)CNC(C)=O + Cl (hydrogen chloride) | chlorination of a saturated carbon | -1.351 | -1.305 |
| COCC(=O)CNC(C)=O + C (methane) -> CC(=O)CNC(C)=O + COC (dimethyl ether) | exchange of groups with methane | 0.122 | 0.044 |
| COCC(=O)CNC(C)=O + NO (hydroxylamine) -> COCC(CNC(C)=O)=NO + O (water) | oxime formation | -0.437 | -0.337 |